# Bond lengths and angles of CC(C)C/C=C\C(=O)C[N+](=O)[O-], calculated (gas phase, atoms numbered as in the SMILES, hydrogens last)

bond: length (Å)
- C1-C2: 1.523
- C2-C3: 1.522
- C2-C4: 1.537
- C4-C5: 1.493
- C5=C6: 1.344
- C6-C7: 1.470
- C7=O8: 1.213
- C7-C9: 1.531
- C9-N10: 1.486
- N10=O11: 1.220
- N10-O12: 1.223

angle: value (degrees)
- C1-C2-C3: 110.8
- C1-C2-C4: 111.6
- C3-C2-C4: 109.5
- C2-C4-C5: 112.5
- C4-C5-C6: 127.2
- C5-C6-C7: 124.2
- C6-C7-O8: 125.2
- C6-C7-C9: 117.7
- O8-C7-C9: 117.1
- C7-C9-N10: 112.0
- C9-N10-O11: 116.6
- C9-N10-O12: 117.8
- O11-N10-O12: 125.5